Bonds broken and formed, computed (isolated molecules, 298.15 K, bond dissociation enthalpies in kcal/mol, ±0.5 kcal/mol)

NC(=O)CSCCO + methane (C) → CCSCCO + formamide (NC=O); broken C-C in NC(=O)CSCCO 81.2, C-H in methane (C) 104.7; formed C-C in CCSCCO 82.3, C-H in formamide (NC=O) 93.8; ΔH 185.9 - 176.1 = 9.8 kcal/mol